A relaxed molecule, calculated positions (Å). Atoms in the order of the SMILES, hydrogens last

# CC(=O)C/C(O)=C/Cl

{"atoms": ["C", "C", "O", "C", "C", "O", "C", "Cl", "H", "H", "H", "H", "H", "H", "H"],
 "positions": [[-0.203, 1.665, -0.896], [-1.248, 0.982, -0.057], [-2.239, 1.552, 0.338], [-1.037, -0.497, 0.254], [0.377, -0.839, 0.575], [0.833, -0.186, 1.669], [1.116, -1.681, -0.151], [2.758, -2.004, 0.283], [0.012, 1.077, -1.788], [0.724, 1.739, -0.327], [-0.545, 2.658, -1.17], [-1.355, -1.066, -0.622], [-1.69, -0.751, 1.087], [1.749, -0.448, 1.824], [0.748, -2.199, -1.018]]}

Bonds of each atom but hydrogen, with their lengths:
C1: C2 1.504, H9 1.090, H10 1.090, H11 1.085
C2: C1 1.504, O3 1.210, C4 1.526
O3: C2 1.210
C4: C2 1.526, C5 1.490, H12 1.092, H13 1.088
C5: C4 1.490, O6 1.353, C7 1.335
O6: C5 1.353, H14 0.965
C7: C5 1.335, Cl8 1.729, H15 1.075
Cl8: C7 1.729